# Effects of one substituent (computed, gas phase, 298.15 K, machine-learned potential, ±2 kJ/mol)

## Bond dissociation enthalpy

substituent	molecule	product	bond dissociation enthalpy (kJ/mol)
tert-butyl	CC(C)(C)CCCC[N+](=O)[O-]	CC(C)(C)C[CH]CC[N+](=O)[O-] + [H]	409.8
methylthio	CSCCCC[N+](=O)[O-]	CSC[CH]CC[N+](=O)[O-] + [H]	410.4
mercapto	O=[N+]([O-])CCCCS	O=[N+]([O-])CC[CH]CS + [H]	411.0
hydroxymethyl	O=[N+]([O-])CCCCCO	O=[N+]([O-])CC[CH]CCO + [H]	411.5
benzyl	O=[N+]([O-])CCCCCc1ccccc1	O=[N+]([O-])CC[CH]CCc1ccccc1 + [H]	411.6
methylsulfonyl	CS(=O)(=O)CCCC[N+](=O)[O-]	CS(=O)(=O)C[CH]CC[N+](=O)[O-] + [H]	412.2
carbamoyl	NC(=O)CCCC[N+](=O)[O-]	NC(=O)C[CH]CC[N+](=O)[O-] + [H]	413.4
chloro	O=[N+]([O-])CCCCCl	O=[N+]([O-])CC[CH]CCl + [H]	414.1
amino	NCCCC[N+](=O)[O-]	NC[CH]CC[N+](=O)[O-] + [H]	414.7
cyclopropyl	O=[N+]([O-])CCCCC1CC1	O=[N+]([O-])CC[CH]CC1CC1 + [H]	414.9
methoxycarbonyl	COC(=O)CCCC[N+](=O)[O-]	COC(=O)C[CH]CC[N+](=O)[O-] + [H]	417.4
nitro	O=[N+]([O-])CCCC[N+](=O)[O-]	O=[N+]([O-])C[CH]CC[N+](=O)[O-] + [H]	418.1

## Deprotonation enthalpy

substituent	molecule	product	deprotonation enthalpy (kJ/mol)
carboxy	O=NOCC(=O)OCC(=O)O	O=NO[CH-]C(=O)OCC(=O)O	1420.4
carbamoyl	NC(=O)COC(=O)CON=O	NC(=O)COC(=O)[CH-]ON=O	1450.5
acetoxy	CC(=O)OCOC(=O)CON=O	CC(=O)OCOC(=O)[CH-]ON=O	1471.8
methoxy	COCOC(=O)CON=O	COCOC(=O)[CH-]ON=O	1479.7
ethynyl	C#CCOC(=O)CON=O	C#CCOC(=O)[CH-]ON=O	1488.0
aminomethyl	NCCOC(=O)CON=O	NCCOC(=O)[CH-]ON=O	1493.7
ethyl	CCCOC(=O)CON=O	CCCOC(=O)[CH-]ON=O	1504.6
H	COC(=O)CON=O	COC(=O)[CH-]ON=O	1508.4

## Proton affinity

substituent	molecule	product	proton affinity (kJ/mol)
trifluoromethyl	N#Cc1cccc(OCC(F)(F)F)c1	N#Cc1cccc([OH+]CC(F)(F)F)c1	706.4
fluoro	N#Cc1cccc(OCF)c1	N#Cc1cccc([OH+]CF)c1	709.9
bromo	N#Cc1cccc(OCBr)c1	N#Cc1cccc([OH+]CBr)c1	714.3
hydroxy	N#Cc1cccc(OCO)c1	N#Cc1cccc([OH+]CO)c1	745.3
methylsulfonyl	CS(=O)(=O)COc1cccc(C#N)c1	CS(=O)(=O)C[OH+]c1cccc(C#N)c1	749.7
ethyl	CCCOc1cccc(C#N)c1	CCC[OH+]c1cccc(C#N)c1	767.3
carboxy	N#Cc1cccc(OCC(=O)O)c1	N#Cc1cccc([OH+]CC(=O)O)c1	768.1
isopropyl	CC(C)COc1cccc(C#N)c1	CC(C)C[OH+]c1cccc(C#N)c1	771.4
tert-butyl	CC(C)(C)COc1cccc(C#N)c1	CC(C)(C)C[OH+]c1cccc(C#N)c1	774.4
cyclopropyl	N#Cc1cccc(OCC2CC2)c1	N#Cc1cccc([OH+]CC2CC2)c1	780.4
phenyl	N#Cc1cccc(OCc2ccccc2)c1	N#Cc1cccc([OH+]Cc2ccccc2)c1	784.7
methoxycarbonyl	COC(=O)COc1cccc(C#N)c1	COC(=O)C[OH+]c1cccc(C#N)c1	787.3